## Calculated geometry (isolated molecules, Å, at the energy minimum)

38
C14H22OSi
H -3.4452 -2.3774 -2.9080
C -1.6769 2.3358 1.4764
H 2.3423 -1.9528 1.5717
H 1.1755 2.6121 0.9893
Si 3.0158 -0.0358 0.1312
H -4.4490 -0.4662 -1.6531
C 4.2485 1.3552 0.3371
C 1.3055 0.6976 -0.1014
C 3.0508 -1.1273 1.6502
C -3.9929 -2.5478 -1.9837
H 4.0221 1.9523 1.2220
C -3.9841 -1.3056 -1.1289
H 1.3354 1.3284 -0.9976
H -1.4075 3.1935 2.0773
C 3.4497 -1.0536 -1.3759
C -2.3885 0.1074 -0.0829
H -5.0176 -2.8205 -2.2314
H 0.3119 -1.2379 0.2748
O -2.6285 -0.9965 -0.8425
H 2.7474 -1.8778 -1.5101
C 0.7987 1.5915 1.0549
H 1.1018 1.1975 2.0309
H 0.0897 -0.6485 -1.3625
C -1.0489 0.4100 0.1534
H 4.2326 2.0220 -0.5266
C -0.7022 1.5083 0.9266
H 4.0451 -1.5579 1.7816
H -3.5301 -3.3779 -1.4542
H -4.5298 -1.4687 -0.1956
C -3.3754 0.9352 0.4506
H 4.4501 -1.4799 -1.2892
C 0.1698 -0.3311 -0.3236
C -3.0097 2.0399 1.2235
H -4.4212 0.7391 0.2729
H -3.7881 2.6749 1.6235
H 5.2652 0.9743 0.4445
H 3.4249 -0.4446 -2.2811
H 2.8129 -0.5671 2.5556
SMILES: CCOc1cccc2c1C[C@H]([Si](C)(C)C)C2

53
C22H29NS
C 0.8438 5.5425 -0.4244
C -0.1195 -3.3387 0.8488
H 2.8711 6.1845 -0.1085
N -0.5903 -3.7659 -1.9575
H 0.4558 6.5405 -0.5709
C 2.6788 4.0535 -0.0008
H -1.5635 3.4918 2.0464
C -1.2284 -2.2764 0.8763
C 0.6492 -3.2668 -1.5704
C 0.4498 3.1423 -0.3131
C -2.0002 2.5473 1.7224
H -0.2444 -0.8915 2.2048
H -0.1118 1.5408 1.7234
C 2.1938 5.3444 -0.1647
H -1.7458 -4.7699 -3.3460
C -2.7131 0.3019 2.2543
H -1.0609 4.6002 -0.7019
H -0.0056 -5.0400 -3.5596
H 1.4205 -3.0862 -3.5713
H -2.5400 -0.4861 2.9886
C -0.0077 4.4473 -0.5022
H 1.9492 0.6761 -0.7321
C -0.6779 -0.8960 1.1977
H -0.7409 -3.5003 -4.0286
H -1.8196 1.6763 3.6776
H -1.0475 -4.3027 -1.2417
C 1.8206 2.9552 -0.0700
S 2.5513 1.3666 0.2426
H 2.3575 -2.3636 1.2107
C 2.8343 -2.3784 -2.1311
H -2.2321 0.1177 0.1453
C -0.9924 1.6032 1.0738
H -1.9863 -2.5646 1.6092
H -0.0939 1.1330 -0.8222
C -0.5299 2.0036 -0.3280
C -0.7671 -4.3009 -3.2904
H -1.7209 -2.2430 -0.0985
H 0.3697 -3.3680 1.8244
C -1.6921 0.2321 1.0922
H 3.5638 -2.1175 -2.8852
H -2.7984 2.7730 1.0070
C 2.1543 -2.5241 0.1589
C -2.5524 1.7035 2.8690
H -3.4818 2.0915 3.2832
H -0.5607 -4.3303 0.7046
C 3.1145 -2.1755 -0.7877
C 0.9226 -3.0589 -0.2016
H -1.4057 2.2892 -0.9162
H 0.1485 -0.6858 0.5149
H 3.7332 3.8847 0.1691
H -3.7282 0.1695 1.8796
C 1.6169 -2.9272 -2.5213
H 4.0603 -1.7540 -0.4788
SMILES: CNc1ccccc1CCC[C@H]1CCC[C@@H]1Cc1ccccc1S